# Conformers of CC(=O)O/C=C/[C@H]1C[C@H]1Oc1ccccc1, calculated (isolated molecules, atoms numbered as in the SMILES, hydrogens last, ±0.4 kJ/mol)

conformer: shape | relative energy (kJ/mol)
- 1: C1-C2-O4-C5 -180°; C2-O4-C5-C6 -173°; C5-C6-C7-C8 147°; C8-C9-O10-C11 153°; C9-O10-C11-C12 -6° | 0.00
- 2: C1-C2-O4-C5 177°; C2-O4-C5-C6 176°; C5-C6-C7-C8 141°; C8-C9-O10-C11 -81°; C9-O10-C11-C12 -1° | 3.68
- 3: C1-C2-O4-C5 -178°; C2-O4-C5-C6 -178°; C5-C6-C7-C8 17°; C8-C9-O10-C11 150°; C9-O10-C11-C12 1° | 4.42
- 4: C1-C2-O4-C5 -179°; C2-O4-C5-C6 -179°; C5-C6-C7-C8 32°; C8-C9-O10-C11 -80°; C9-O10-C11-C12 -1° | 7.83
- 5: C1-C2-O4-C5 178°; C2-O4-C5-C6 178°; C5-C6-C7-C8 31°; C8-C9-O10-C11 -82°; C9-O10-C11-C12 -179° | 8.05